Dissociation curves, calculated (isolated molecules, molecules kept rigid in the shapes that they have in contact, zero with the same shapes far apart, machine-learned potential, ±0.1 kcal/mol)

N=C[SiH3] and Cl, N···H

distance (Å)  interaction energy (kcal/mol)
1.38          -3.3
1.58          -8.0
1.78          -9.1
1.98          -8.5
2.18          -7.4
2.48          -5.6
2.78          -4.1
3.28          -2.4
3.78          -1.5
4.78          -0.7
5.78          -0.3
7.78          -0.1

CP(C)/C=N/N and CBr, C···Br

distance (Å)  interaction energy (kcal/mol)
3.40          -3.0
3.60          -4.6
3.80          -5.0
4.00          -4.7
4.20          -4.3
4.50          -3.4
4.80          -2.7
5.30          -1.7
5.80          -1.1
6.80          -0.5
7.80          -0.3
9.80          -0.1

CN(C)[SiH2]CN and ClC(Cl)Cl, Si···Cl

distance (Å)  interaction energy (kcal/mol)
3.90          -4.8
4.10          -6.9
4.30          -7.3
4.50          -7.0
4.70          -6.3
5.00          -5.0
5.30          -3.8
5.80          -2.4
6.30          -1.5
7.30          -0.6
8.30          -0.3
10.30         -0.1

On1cccc1 and c1cc[nH]c1, N···N

distance (Å)  interaction energy (kcal/mol)
2.60          -5.0
2.80          -9.8
3.00          -10.9
3.20          -10.3
3.40          -9.0
3.70          -7.0
4.00          -5.3
4.50          -3.3
5.00          -2.0
6.00          -0.9
7.00          -0.4
9.00          -0.2

CN(C)CCO and c1cnc[nH]1, O···H

distance (Å)  interaction energy (kcal/mol)
1.48          -2.9
1.68          -7.5
1.88          -8.4
2.08          -7.9
2.28          -6.9
2.58          -5.3
2.88          -4.1
3.38          -2.6
3.88          -1.7
4.88          -0.9
5.88          -0.5
7.88          -0.2

COCC1CC1 and C1CCOC1, C···C

distance (Å)  interaction energy (kcal/mol)
3.21          -1.7
3.41          -3.5
3.61          -3.9
3.81          -3.7
4.01          -3.3
4.31          -2.5
4.61          -1.9
5.11          -1.1
5.61          -0.7
6.61          -0.3
7.61          -0.2
9.61          -0.1